Geometry (computed, gas phase, Å, at the energy minimum):

25
C11H13N
C 0.0596 -3.1109 -0.1910
N 0.9740 -3.9355 0.6039
H -0.5989 0.1570 -2.6032
H -1.6609 -0.5353 1.4195
H 1.2165 4.7177 0.7860
H -1.3314 -1.4428 -2.0335
C -0.8976 -0.4850 -1.7864
C -0.4589 2.3475 -0.9655
C -0.2278 1.2348 -0.1507
H 1.6371 -3.3407 1.0840
H 0.5597 -2.4612 -0.9142
H -0.1323 4.4413 -1.2722
H -0.5800 -3.7914 -0.7584
H -1.1237 -2.8244 1.6168
C 0.5178 1.4087 1.0182
C -1.1039 -0.9977 0.6118
H 1.5131 -4.5402 -0.0010
C -0.7843 -2.2932 0.7346
C -0.7483 -0.1063 -0.5072
H 1.6211 2.7669 2.2559
H 0.7003 0.5581 1.6610
C 0.8157 3.7484 0.5257
C 0.0614 3.5911 -0.6333
C 1.0397 2.6536 1.3517
H -1.0680 2.2395 -1.8524

Structure: C=C(/C=C\CN)c1ccccc1

23
C9H11NO2
H -0.2327 1.7308 3.0788
H 1.3286 -3.7641 -0.6857
C -1.0436 0.5048 0.0250
C -1.2437 1.7100 -0.6421
O -0.3295 -1.8160 -0.3007
C -0.7272 2.9298 1.3681
C -1.2481 -0.7999 -0.6990
H -1.5166 1.7043 -1.6904
C -1.0905 2.9201 0.0271
H -0.5985 3.8684 1.8877
H -2.2241 -1.2206 -0.4664
H -0.5159 -0.4158 1.8878
H 3.1558 -1.8822 -1.1418
H -1.2448 3.8502 -0.5009
C -0.5209 1.7272 2.0374
O 3.1083 -2.7323 -0.6829
N 1.4946 -0.7425 -1.3596
H 0.8772 0.0309 -1.5777
H 1.7141 -2.9324 0.8194
H -1.1892 -0.6522 -1.7799
C 1.7767 -2.8587 -0.2697
C -0.6820 0.5193 1.3706
C 0.9521 -1.6792 -0.7051

Structure: N=C(CO)OCc1ccccc1

18
C7H8F2O
H 0.2918 2.2157 -1.0878
C -1.0324 -0.6277 1.2468
C -1.8254 -0.5730 2.4971
C 0.2497 0.2685 -0.2823
O -0.4291 0.5324 0.8721
H 1.0216 0.6300 -2.9058
H -2.5102 0.2730 2.5354
C 0.0748 -1.0313 -0.6346
F -2.5372 -1.7186 2.6181
H 0.4895 -1.5154 -1.5002
H -1.1257 -2.6299 0.4235
C 1.7202 1.0037 -2.1586
C 0.9935 1.4045 -0.8838
C -0.7667 -1.6186 0.3656
H 2.4542 0.2243 -1.9602
F -1.0137 -0.4850 3.5862
H 1.7030 1.7888 -0.1487
H 2.2421 1.8585 -2.5828

Structure: CCc1ccc(C(F)F)o1

37
C15H16N4O2
C 0.6185 -3.8766 0.5130
H 1.4565 -2.4933 3.3311
H 0.6941 -6.0180 0.5745
C 0.2996 -0.1400 -0.2728
C 1.1295 3.3694 0.8014
H 2.4140 4.4702 -0.6929
H 0.6783 4.8177 -0.7841
C 0.3903 2.2560 0.0335
H -3.7146 1.4852 0.8541
H -0.5231 -4.2787 -3.1621
C -1.8339 2.4522 1.0221
H -0.0393 -6.2812 -1.7871
C -0.0735 -2.8926 -1.6186
N 0.9231 -1.4171 1.6500
C 0.4763 -5.1656 -0.0519
O -1.3820 2.3635 2.1497
C 1.1433 -2.5830 2.2997
H 2.0378 2.9710 1.2503
C 0.3449 -2.7255 -0.2713
C -3.3157 2.4928 0.7463
H 0.5500 3.8985 1.5493
N -1.0286 2.5248 -0.0813
H 2.0050 2.1186 -1.4078
H -0.2833 -2.0182 -2.2107
H -1.4426 2.2912 -0.9691
H 0.8552 0.7325 1.4593
O -0.1619 -0.0224 -1.4021
H 0.5186 2.7237 -2.1633
N 0.6540 0.9114 0.4868
C -0.2044 -4.1545 -2.1369
C 1.4196 4.0574 -0.5515
C 0.0715 -5.2977 -1.3526
N 1.0190 -3.7897 1.8111
H -3.7904 3.1234 1.4924
C 1.1098 2.7158 -1.2515
H -3.5478 2.8611 -0.2502
C 0.5319 -1.4820 0.3935

Structure: CC(=O)NC1(NC(=O)c2ncnc3ccccc23)CCC1

13
C4H7BrO
C -0.4226 0.4841 -0.5263
H -0.2273 -1.4524 0.3341
C 0.1213 -0.4401 0.5369
O -2.6430 -0.0595 0.1795
Br 0.1289 -0.0561 -2.3274
H 2.1126 -0.7161 -0.2668
H 1.9743 -1.0491 1.4582
H -2.3474 1.1698 -1.3891
C -1.9324 0.5387 -0.5869
H -0.0346 1.4986 -0.4279
H -0.3446 -0.1373 1.4772
C 1.6354 -0.3953 0.6573
H 1.9794 0.6148 0.8811

Structure: CC[C@@H](Br)C=O

27
C11H12N4
H 2.1712 -1.6144 2.0119
H -2.7247 1.8864 -1.7546
H -1.5475 0.6374 3.3242
C -0.1192 1.9732 2.5735
N -1.0147 -0.4696 -3.4383
C 0.9296 -1.6905 -2.7583
C -1.0994 0.7786 -0.9099
H -1.1657 -0.6841 1.1742
N 0.8775 -0.2390 1.0414
C -0.3366 -0.4167 1.8308
H 0.9916 -2.1252 -3.7468
C 2.0800 -0.5452 1.8052
C -0.1557 -0.2344 -1.1756
H 2.9583 -0.2335 1.2493
C -0.7166 0.7860 2.6436
C 0.8559 -0.7061 -0.2668
N 1.8725 -1.9985 -1.9133
H 0.7148 2.1344 1.9039
C -1.9855 1.1132 -1.9035
H -2.6242 0.6879 -3.9249
H -0.2040 -1.2744 2.5030
C -0.1309 -0.7888 -2.4603
H 2.0254 0.0049 2.7423
H -0.4491 2.7986 3.1866
N 1.8211 -1.5164 -0.6363
C -1.9165 0.4434 -3.1425
H -1.1076 1.2927 0.0408

Structure: C=CCN(C)c1nncc2ncccc12